Enthalpies of homolysis, calculated (isolated molecules, 298.15 K, some bonds left out, machine-learned potential, ±1.9 kJ/mol):

**CCC(Br)B(O)O**

{"bond": "C-C", "radicals_formed": "methyl radical, [CH3] + [CH2]C(Br)B(O)O", "enthalpy_of_homolysis_kj_per_mol": 368.0}
{"bond": "C-C", "radicals_formed": "ethyl radical, [CH2]C + OB(O)[CH]Br", "enthalpy_of_homolysis_kj_per_mol": 344.3}
{"bond": "C-Br", "radicals_formed": "CC[CH]B(O)O + bromine atom, [Br]", "enthalpy_of_homolysis_kj_per_mol": 280.3}
{"bond": "C-B", "radicals_formed": "CC[CH]Br + O[B]O", "enthalpy_of_homolysis_kj_per_mol": 429.3}
{"bond": "B-O", "radicals_formed": "CCC(Br)[B]O + hydroxyl radical, [OH]", "enthalpy_of_homolysis_kj_per_mol": 621.1}
{"bond": "C-H", "radicals_formed": "[CH2]CC(Br)B(O)O + hydrogen atom, [H]", "enthalpy_of_homolysis_kj_per_mol": 427.7}
{"bond": "C-H", "radicals_formed": "CC[C](Br)B(O)O + hydrogen atom, [H]", "enthalpy_of_homolysis_kj_per_mol": 377.7}
{"bond": "O-H", "radicals_formed": "CCC(Br)B([O])O + hydrogen atom, [H]", "enthalpy_of_homolysis_kj_per_mol": 485.6}

**N=C(CCl)CC(N)=O**

{"bond": "C-C", "radicals_formed": "N=[C]CC(N)=O + [CH2]Cl", "enthalpy_of_homolysis_kj_per_mol": 362.3}
{"bond": "C-Cl", "radicals_formed": "[CH2]C(=N)CC(N)=O + chlorine atom, [Cl]", "enthalpy_of_homolysis_kj_per_mol": 311.6}
{"bond": "C-C", "radicals_formed": "N=[C]CCl + [CH2]C(N)=O", "enthalpy_of_homolysis_kj_per_mol": 375.0}
{"bond": "C-C", "radicals_formed": "[CH2]C(=N)CCl + N[C]=O", "enthalpy_of_homolysis_kj_per_mol": 335.8}
{"bond": "C-N", "radicals_formed": "N=C(CCl)C[C]=O + amino radical, [NH2]", "enthalpy_of_homolysis_kj_per_mol": 422.9}
{"bond": "N-H", "radicals_formed": "[N]=C(CCl)CC(N)=O + hydrogen atom, [H]", "enthalpy_of_homolysis_kj_per_mol": 392.5}
{"bond": "C-H", "radicals_formed": "N=C([CH]Cl)CC(N)=O + hydrogen atom, [H]", "enthalpy_of_homolysis_kj_per_mol": 370.2}
{"bond": "C-H", "radicals_formed": "N=C([CH]C(N)=O)CCl + hydrogen atom, [H]", "enthalpy_of_homolysis_kj_per_mol": 376.9}
{"bond": "N-H", "radicals_formed": "[NH]C(=O)CC(=N)CCl + hydrogen atom, [H]", "enthalpy_of_homolysis_kj_per_mol": 477.7}

**CCNS(=O)(=O)CCN**

{"bond": "C-C", "radicals_formed": "methyl radical, [CH3] + [CH2]NS(=O)(=O)CCN", "enthalpy_of_homolysis_kj_per_mol": 355.1}
{"bond": "C-N", "radicals_formed": "ethyl radical, [CH2]C + [NH]S(=O)(=O)CCN", "enthalpy_of_homolysis_kj_per_mol": 374.1}
{"bond": "N-S", "radicals_formed": "CC[NH] + NCC[S](=O)=O", "enthalpy_of_homolysis_kj_per_mol": 315.5}
{"bond": "C-S", "radicals_formed": "CCN[S](=O)=O + [CH2]CN", "enthalpy_of_homolysis_kj_per_mol": 317.9}
{"bond": "C-C", "radicals_formed": "[CH2]S(=O)(=O)NCC + [CH2]N", "enthalpy_of_homolysis_kj_per_mol": 362.2}
{"bond": "C-N", "radicals_formed": "[CH2]CS(=O)(=O)NCC + amino radical, [NH2]", "enthalpy_of_homolysis_kj_per_mol": 362.4}
{"bond": "C-H", "radicals_formed": "[CH2]CNS(=O)(=O)CCN + hydrogen atom, [H]", "enthalpy_of_homolysis_kj_per_mol": 431.5}
{"bond": "C-H", "radicals_formed": "C[CH]NS(=O)(=O)CCN + hydrogen atom, [H]", "enthalpy_of_homolysis_kj_per_mol": 403.0}
{"bond": "N-H", "radicals_formed": "CC[N]S(=O)(=O)CCN + hydrogen atom, [H]", "enthalpy_of_homolysis_kj_per_mol": 424.6}
{"bond": "C-H", "radicals_formed": "CCNS(=O)(=O)[CH]CN + hydrogen atom, [H]", "enthalpy_of_homolysis_kj_per_mol": 424.0}
{"bond": "C-H", "radicals_formed": "CCNS(=O)(=O)C[CH]N + hydrogen atom, [H]", "enthalpy_of_homolysis_kj_per_mol": 380.6}
{"bond": "N-H", "radicals_formed": "CCNS(=O)(=O)CC[NH] + hydrogen atom, [H]", "enthalpy_of_homolysis_kj_per_mol": 417.4}

**CSC(O)CC(C)=O**

{"bond": "C-S", "radicals_formed": "methyl radical, [CH3] + CC(=O)CC(O)[S]", "enthalpy_of_homolysis_kj_per_mol": 312.5}
{"bond": "C-S", "radicals_formed": "C[S] + CC(=O)C[CH]O", "enthalpy_of_homolysis_kj_per_mol": 290.7}
{"bond": "C-O", "radicals_formed": "CS[CH]CC(C)=O + hydroxyl radical, [OH]", "enthalpy_of_homolysis_kj_per_mol": 380.5}
{"bond": "C-C", "radicals_formed": "CS[CH]O + [CH2]C(C)=O", "enthalpy_of_homolysis_kj_per_mol": 333.7}
{"bond": "C-C", "radicals_formed": "[CH2]C(O)SC + acetyl radical, C[C]=O", "enthalpy_of_homolysis_kj_per_mol": 352.7}
{"bond": "C-C", "radicals_formed": "CSC(O)C[C]=O + methyl radical, [CH3]", "enthalpy_of_homolysis_kj_per_mol": 359.9}
{"bond": "C-H", "radicals_formed": "[CH2]SC(O)CC(C)=O + hydrogen atom, [H]", "enthalpy_of_homolysis_kj_per_mol": 396.0}
{"bond": "C-H", "radicals_formed": "CS[C](O)CC(C)=O + hydrogen atom, [H]", "enthalpy_of_homolysis_kj_per_mol": 379.2}
{"bond": "O-H", "radicals_formed": "CSC([O])CC(C)=O + hydrogen atom, [H]", "enthalpy_of_homolysis_kj_per_mol": 436.8}
{"bond": "C-H", "radicals_formed": "CSC(O)[CH]C(C)=O + hydrogen atom, [H]", "enthalpy_of_homolysis_kj_per_mol": 387.5}
{"bond": "C-H", "radicals_formed": "[CH2]C(=O)CC(O)SC + hydrogen atom, [H]", "enthalpy_of_homolysis_kj_per_mol": 402.6}

**CN(C)N1CCC(S)C1**

{"bond": "C-N", "radicals_formed": "methyl radical, [CH3] + C[N]N1CCC(S)C1", "enthalpy_of_homolysis_kj_per_mol": 264.5}
{"bond": "N-N", "radicals_formed": "C[N]C + SC1CC[N]C1", "enthalpy_of_homolysis_kj_per_mol": 228.1}
{"bond": "C-S", "radicals_formed": "CN(C)N1C[CH]CC1 + sulfanyl radical, [SH]", "enthalpy_of_homolysis_kj_per_mol": 304.4}
{"bond": "C-H", "radicals_formed": "[CH2]N(C)N1CCC(S)C1 + hydrogen atom, [H]", "enthalpy_of_homolysis_kj_per_mol": 389.8}
{"bond": "C-H", "radicals_formed": "CN(C)N1[CH]CC(S)C1 + hydrogen atom, [H]", "enthalpy_of_homolysis_kj_per_mol": 378.7}
{"bond": "C-H", "radicals_formed": "CN(C)N1C[CH]C(S)C1 + hydrogen atom, [H]", "enthalpy_of_homolysis_kj_per_mol": 402.1}
{"bond": "C-H", "radicals_formed": "CN(C)N1CC[C](S)C1 + hydrogen atom, [H]", "enthalpy_of_homolysis_kj_per_mol": 387.0}
{"bond": "S-H", "radicals_formed": "CN(C)N1CCC([S])C1 + hydrogen atom, [H]", "enthalpy_of_homolysis_kj_per_mol": 366.3}
{"bond": "C-H", "radicals_formed": "CN(C)N1[CH]C(S)CC1 + hydrogen atom, [H]", "enthalpy_of_homolysis_kj_per_mol": 371.5}

**C=CCC(CN)=NO**

{"bond": "C-C", "radicals_formed": "vinyl radical, [CH]=C + [CH2]C(CN)=NO", "enthalpy_of_homolysis_kj_per_mol": 367.0}
{"bond": "C-C", "radicals_formed": "allyl radical, [CH2]C=C + NC[C]=NO", "enthalpy_of_homolysis_kj_per_mol": 341.8}
{"bond": "C-C", "radicals_formed": "C=CC[C]=NO + [CH2]N", "enthalpy_of_homolysis_kj_per_mol": 376.0}
{"bond": "C-N", "radicals_formed": "[CH2]C(CC=C)=NO + amino radical, [NH2]", "enthalpy_of_homolysis_kj_per_mol": 305.8}
{"bond": "N-O", "radicals_formed": "C=CCC(=[N])CN + hydroxyl radical, [OH]", "enthalpy_of_homolysis_kj_per_mol": 259.1}
{"bond": "C-H", "radicals_formed": "[CH]=CCC(CN)=NO + hydrogen atom, [H]", "enthalpy_of_homolysis_kj_per_mol": 465.3}
{"bond": "C-H", "radicals_formed": "C=[C]CC(CN)=NO + hydrogen atom, [H]", "enthalpy_of_homolysis_kj_per_mol": 452.5}
{"bond": "C-H", "radicals_formed": "C=C[CH]C(CN)=NO + hydrogen atom, [H]", "enthalpy_of_homolysis_kj_per_mol": 347.0}
{"bond": "C-H", "radicals_formed": "C=CCC([CH]N)=NO + hydrogen atom, [H]", "enthalpy_of_homolysis_kj_per_mol": 324.5}
{"bond": "N-H", "radicals_formed": "C=CCC(C[NH])=NO + hydrogen atom, [H]", "enthalpy_of_homolysis_kj_per_mol": 424.0}
{"bond": "O-H", "radicals_formed": "C=CCC(CN)=N[O] + hydrogen atom, [H]", "enthalpy_of_homolysis_kj_per_mol": 354.1}